## Electron affinities of radicals (calculated, gas phase, 298.15 K, ±0.5 kcal/mol)

radical	anion	electron affinity (kcal/mol)
[S]c1cccc2ccc(Br)cc12	[S-]c1cccc2ccc(Br)cc12	61.5